Bond lengths and angles of CP(C)[C@@H]1N[C@@H](S)Oc2ccc3ccnnc3c21, calculated (isolated molecules, atoms numbered as in the SMILES, hydrogens last)

bond     length (Å)
C1-P2    1.834
P2-C3    1.832
P2-C4    1.880
C4-N5    1.474
N5-C6    1.422
C6-S7    1.807
C6-O8    1.443
O8-C9    1.357
C9:C10   1.421
C10:C11  1.362
C11:C12  1.420
C12:C13  1.399
C13:C14  1.373
C14:N15  1.354
N15:N16  1.305
N16:C17  1.361
C17:C18  1.426
C18-C4   1.498
C18:C9   1.377
C17:C12  1.415

angle       value (degrees)
C1-P2-C3    99.9
C1-P2-C4    97.3
C3-P2-C4    103.2
P2-C4-N5    105.4
P2-C4-C18   115.3
N5-C4-C18   109.9
C4-N5-C6    111.4
N5-C6-S7    111.9
N5-C6-O8    114.9
S7-C6-O8    102.6
C6-O8-C9    115.7
O8-C9-C10   114.5
O8-C9-C18   123.6
C10-C9-C18  121.9